Vibrations of N#C[SiH2]OCCC(=O)O, C4H7NO3Si, calculated (gas phase, harmonic)

Vibrational wavenumbers, cm⁻¹: 19, 34, 70, 85, 109, 172, 227, 241, 292, 399, 472, 528, 592, 629, 657, 673, 760, 810, 834, 909, 933, 969, 1093, 1096, 1143, 1177, 1232, 1300, 1330, 1400, 1456, 1475, 1526, 1815, 2236, 2285, 2332, 3043, 3071, 3089, 3121, 3769
Zero-point energy: 295.5 kJ/mol
Entropy at 298.15 K (vibrations below 60 cm^-1 counted as 60): 435.8 J/(mol K)
Rotational constants (GHz): 3.100, 0.525, 0.480